Conformers of C[C@@](C(N)=O)([C@@H]1CCCNC1)[C@H](CO)C1CCC1 (calculated, gas phase, atoms numbered as in the SMILES, hydrogens last, from a machine-learned potential, ±0.004 eV):

conformer: shape | relative energy (eV)
- 1: C1-C2-C3-N4 -4°; C2-C3-N4-H22 -173°; C1-C2-C6-C7 -68°; C1-C2-C12-C13 80°; C2-C12-C13-O14 -66°; C2 on C6 equatorial | 0.000
- 2: C1-C2-C3-N4 33°; C2-C3-N4-H22 -8°; C1-C2-C6-C7 168°; C1-C2-C12-C13 66°; C2-C12-C13-O14 120°; C2 on C6 equatorial; hydrogen bond O14-H···O5 2.16 Å | 0.069
- 3: C1-C2-C3-N4 -32°; C2-C3-N4-H22 -174°; C1-C2-C6-C7 -63°; C1-C2-C12-C13 -74°; C2-C12-C13-O14 151°; C2 on C6 equatorial | 0.186
- 4: C1-C2-C3-N4 11°; C2-C3-N4-H22 -170°; C1-C2-C6-C7 -56°; C1-C2-C12-C13 49°; C2-C12-C13-O14 46°; hydrogen bond N10-H···O5 2.28 Å | 0.218
- 5: C1-C2-C3-N4 24°; C2-C3-N4-H22 2°; C1-C2-C6-C7 172°; C1-C2-C12-C13 58°; C2-C12-C13-O14 150°; C2 on C6 equatorial | 0.229